Acidities of CC(=O)OCC=CC#N (calculated, isolated molecules, 298.15 K, machine-learned potential, ±0.02 eV):

ion formed           atom  deprotonation enthalpy (eV)
[CH2-]C(=O)OCC=CC#N  C     15.653